Conformers of C=C[C@@H]1[N@@](CN)[C@]1(C)C(N)=O (calculated, isolated molecules, atoms numbered as in the SMILES, hydrogens last, ±0.1 kcal/mol):

conformer,shape,relative energy (kcal/mol)
1,C1-C2-C3-N4 -16°; C3-N4-C5-N6 -93°; N4-C5-N6-H18 63°; N4-C7-C9-N10 11°; C7-C9-N10-H23 -170°,0.00
2,C1-C2-C3-N4 122°; C3-N4-C5-N6 158°; N4-C5-N6-H18 55°; N4-C7-C9-N10 9°; C7-C9-N10-H23 -10°,0.68
3,C1-C2-C3-N4 119°; C3-N4-C5-N6 -92°; N4-C5-N6-H18 64°; N4-C7-C9-N10 9°; C7-C9-N10-H23 -10°,0.96
4,C1-C2-C3-N4 118°; C3-N4-C5-N6 -85°; N4-C5-N6-H18 -66°; N4-C7-C9-N10 9°; C7-C9-N10-H23 -170°,2.17
5,C1-C2-C3-N4 121°; C3-N4-C5-N6 154°; N4-C5-N6-H18 -174°; N4-C7-C9-N10 10°; C7-C9-N10-H23 -172°,2.30